Reaction thermochemistry (computed, isolated molecules, 298.15 K, ±0.9 kcal/mol):

reaction: type | reaction enthalpy (kcal/mol) | ΔG (kcal/mol)
COc1cccc(S(=O)(=O)NCC2CC2)c1 + [H][H] = COc1cccc(S(=O)(=O)NCC(C)C)c1: opening of the three-membered ring with hydrogen | -37.5 | -29.5
COc1cccc(S(=O)(=O)NCC2CC2)c1 + ClCl = COc1cccc(S(=O)(=O)NCC2CC2)c1Cl + Cl: chlorination of the aromatic ring | -24.9 | -23.9